## Tautomeric equilibria (computed, gas phase, 298.15 K, ±2 kJ/mol)

| tautomer A | tautomer B | ΔH (A to B) (kJ/mol) | ΔG (A to B) (kJ/mol) |
| --- | --- | --- | --- |
| CC(C)C=CC[N+](=O)[O-] | CC(C)C=CC=[N+]([O-])O | 27 | 27 |
| NC(=O)CN=CCCc1ccccc1 | NC(O)=CN=CCCc1ccccc1 | 74 | 73 |
| NC(=O)CN=CCCc1ccccc1 | N=C(O)CN=CCCc1ccccc1 | 55 | 55 |
| CC(C)(C)CC(=O)C=CCO | CC(C)(C)C=C(O)C=CCO | 50 | 54 |